Calculated conformers (isolated molecules, atoms numbered as in the SMILES, hydrogens last, machine-learned potential, ±0.1 kcal/mol):

**COC(=O)c1cccc(C(=O)[C@H]2CC[C@H](CN)CC2)c1**

{"conformer": "1", "shape": "C1-O2-C3-O4 0°; O2-C3-C5-C6 1°; C8-C9-C10-O11 -2°; C9-C10-C12-C13 160°; C14-C15-C16-N17 63°; C10 on C12 equatorial; C16 on C15 equatorial", "delta_e_kcal_per_mol": 0.00}
{"conformer": "2", "shape": "C1-O2-C3-O4 0°; O2-C3-C5-C6 179°; C8-C9-C10-O11 1°; C9-C10-C12-C13 78°; C14-C15-C16-N17 174°; C10 on C12 equatorial; C16 on C15 equatorial", "delta_e_kcal_per_mol": 0.15}
{"conformer": "3", "shape": "C1-O2-C3-O4 0°; O2-C3-C5-C6 -179°; C8-C9-C10-O11 -5°; C9-C10-C12-C13 162°; C14-C15-C16-N17 62°; C10 on C12 equatorial; C16 on C15 equatorial", "delta_e_kcal_per_mol": 0.19}
{"conformer": "4", "shape": "C1-O2-C3-O4 0°; O2-C3-C5-C6 -1°; C8-C9-C10-O11 -173°; C9-C10-C12-C13 74°; C14-C15-C16-N17 62°; C10 on C12 equatorial; C16 on C15 equatorial", "delta_e_kcal_per_mol": 0.98}
{"conformer": "5", "shape": "C1-O2-C3-O4 0°; O2-C3-C5-C6 0°; C8-C9-C10-O11 178°; C9-C10-C12-C13 81°; C14-C15-C16-N17 174°; C10 on C12 equatorial; C16 on C15 equatorial", "delta_e_kcal_per_mol": 1.29}

**C#CCCOCOCCC(=O)O**

{"conformer": "1", "shape": "C2-C3-C4-O5 178°; C3-C4-O5-C6 -172°; C4-O5-C6-O7 -68°; O5-C6-O7-C8 -77°; C6-O7-C8-C9 86°", "delta_e_kcal_per_mol": 0.00}
{"conformer": "2", "shape": "C2-C3-C4-O5 174°; C3-C4-O5-C6 88°; C4-O5-C6-O7 -74°; O5-C6-O7-C8 -67°; C6-O7-C8-C9 -158°", "delta_e_kcal_per_mol": 0.35}
{"conformer": "3", "shape": "C2-C3-C4-O5 180°; C3-C4-O5-C6 177°; C4-O5-C6-O7 66°; O5-C6-O7-C8 59°; C6-O7-C8-C9 63°", "delta_e_kcal_per_mol": 1.08}
{"conformer": "4", "shape": "C2-C3-C4-O5 -64°; C3-C4-O5-C6 -177°; C4-O5-C6-O7 72°; O5-C6-O7-C8 73°; C6-O7-C8-C9 -87°", "delta_e_kcal_per_mol": 1.17}
{"conformer": "5", "shape": "C2-C3-C4-O5 -179°; C3-C4-O5-C6 172°; C4-O5-C6-O7 69°; O5-C6-O7-C8 64°; C6-O7-C8-C9 -180°; hydrogen bond O12-H···O7 1.83 Å", "delta_e_kcal_per_mol": 1.28}

**C=CC/C=C\[C@@H](CC=C)OC=C**

{"conformer": "1", "shape": "C1-C2-C3-C4 120°; C2-C3-C4-C5 -102°; C4-C5-C6-C7 94°; C5-C6-C7-C8 59°; C6-C7-C8-C9 -117°", "delta_e_kcal_per_mol": 0.00}
{"conformer": "2", "shape": "C1-C2-C3-C4 -10°; C2-C3-C4-C5 108°; C4-C5-C6-C7 116°; C5-C6-C7-C8 -179°; C6-C7-C8-C9 119°", "delta_e_kcal_per_mol": 0.14}
{"conformer": "3", "shape": "C1-C2-C3-C4 -117°; C2-C3-C4-C5 -118°; C4-C5-C6-C7 104°; C5-C6-C7-C8 -78°; C6-C7-C8-C9 115°", "delta_e_kcal_per_mol": 0.25}
{"conformer": "4", "shape": "C1-C2-C3-C4 11°; C2-C3-C4-C5 -103°; C4-C5-C6-C7 127°; C5-C6-C7-C8 -67°; C6-C7-C8-C9 123°", "delta_e_kcal_per_mol": 0.40}
{"conformer": "5", "shape": "C1-C2-C3-C4 122°; C2-C3-C4-C5 -103°; C4-C5-C6-C7 90°; C5-C6-C7-C8 56°; C6-C7-C8-C9 116°", "delta_e_kcal_per_mol": 0.64}

**CCCOCc1ccc([N+](=O)[O-])cc1**

{"conformer": "1", "shape": "C1-C2-C3-O4 -63°; C2-C3-O4-C5 175°; C3-O4-C5-C6 -72°; O4-C5-C6-C7 -38°; C8-C9-N10-O11 -2°", "delta_e_kcal_per_mol": 0.00}
{"conformer": "2", "shape": "C1-C2-C3-O4 64°; C2-C3-O4-C5 -179°; C3-O4-C5-C6 -177°; O4-C5-C6-C7 -172°; C8-C9-N10-O11 1°", "delta_e_kcal_per_mol": 0.18}
{"conformer": "3", "shape": "C1-C2-C3-O4 63°; C2-C3-O4-C5 180°; C3-O4-C5-C6 -71°; O4-C5-C6-C7 140°; C8-C9-N10-O11 179°", "delta_e_kcal_per_mol": 0.25}
{"conformer": "4", "shape": "C1-C2-C3-O4 180°; C2-C3-O4-C5 -179°; C3-O4-C5-C6 180°; O4-C5-C6-C7 -180°; C8-C9-N10-O11 180°", "delta_e_kcal_per_mol": 0.32}
{"conformer": "5", "shape": "C1-C2-C3-O4 178°; C2-C3-O4-C5 178°; C3-O4-C5-C6 -72°; O4-C5-C6-C7 -42°; C8-C9-N10-O11 -1°", "delta_e_kcal_per_mol": 0.36}

**c1c[nH]c(CO[C@@H]2CCC[C@@H]3CC[C@@H]4CNC[C@@H]4[C@H]3C2)c1**

{"conformer": "1", "shape": "N3-C4-C5-O6 43°; C4-C5-O6-C7 70°; C5-O6-C7-C8 -152°; C10 on C11 equatorial; C15 on C14 axial; C17 on C18 equatorial; C20 on C19 equatorial", "delta_e_kcal_per_mol": 0.00}
{"conformer": "2", "shape": "N3-C4-C5-O6 48°; C4-C5-O6-C7 65°; C5-O6-C7-C8 -160°; C10 on C11 equatorial; C15 on C14 axial; C17 on C18 equatorial; C20 on C19 equatorial", "delta_e_kcal_per_mol": 0.09}
{"conformer": "3", "shape": "N3-C4-C5-O6 -32°; C4-C5-O6-C7 -179°; C5-O6-C7-C8 -158°; C10 on C11 equatorial; C15 on C14 axial; C17 on C18 equatorial; C20 on C19 equatorial", "delta_e_kcal_per_mol": 1.95}
{"conformer": "4", "shape": "N3-C4-C5-O6 48°; C4-C5-O6-C7 62°; C5-O6-C7-C8 -159°; C10 on C11 equatorial; C15 on C14 axial; C17 on C18 equatorial; C20 on C19 equatorial", "delta_e_kcal_per_mol": 2.40}
{"conformer": "5", "shape": "N3-C4-C5-O6 32°; C4-C5-O6-C7 -172°; C5-O6-C7-C8 -78°", "delta_e_kcal_per_mol": 2.74}

**COC[C@@H](S)C(=O)NCS**

{"conformer": "1", "shape": "C1-O2-C3-C4 175°; O2-C3-C4-S5 -60°; C3-C4-S5-H17 54°; C3-C4-C6-O7 146°; C4-C6-N8-C9 -170°; hydrogen bond N8-H···O2 2.02 Å", "delta_e_kcal_per_mol": 0.00}
{"conformer": "2", "shape": "C1-O2-C3-C4 176°; O2-C3-C4-S5 -56°; C3-C4-S5-H17 -166°; C3-C4-C6-O7 149°; C4-C6-N8-C9 -171°; hydrogen bond N8-H···O2 2.03 Å", "delta_e_kcal_per_mol": 0.29}
{"conformer": "3", "shape": "C1-O2-C3-C4 -179°; O2-C3-C4-S5 63°; C3-C4-S5-H17 -61°; C3-C4-C6-O7 6°; C4-C6-N8-C9 175°", "delta_e_kcal_per_mol": 0.85}
{"conformer": "4", "shape": "C1-O2-C3-C4 -179°; O2-C3-C4-S5 61°; C3-C4-S5-H17 -34°; C3-C4-C6-O7 86°; C4-C6-N8-C9 -177°", "delta_e_kcal_per_mol": 1.12}
{"conformer": "5", "shape": "C1-O2-C3-C4 -173°; O2-C3-C4-S5 -61°; C3-C4-S5-H17 44°; C3-C4-C6-O7 49°; C4-C6-N8-C9 -177°", "delta_e_kcal_per_mol": 1.20}